Conformers (calculated, isolated molecules, atoms numbered as in the SMILES, hydrogens last, ±0.4 kJ/mol)

C=C[C@H]1CC[C@@](NCC#N)(SCC(C)(C)C[C@@H](C)S(C)(=O)=O)O1

{"conformer": "1", "shape": "C1-C2-C3-C4 118°; C5-C6-N7-C8 -62°; C6-N7-C8-C9 94°; C5-C6-S11-C12 -65°; C6-S11-C12-C13 -135°", "energy_above_the_lowest_kj_per_mol": 0.00}
{"conformer": "2", "shape": "C1-C2-C3-C4 -128°; C5-C6-N7-C8 -160°; C6-N7-C8-C9 89°; C5-C6-S11-C12 64°; C6-S11-C12-C13 -135°", "energy_above_the_lowest_kj_per_mol": 3.96}
{"conformer": "3", "shape": "C1-C2-C3-C4 121°; C5-C6-N7-C8 51°; C6-N7-C8-C9 164°; C5-C6-S11-C12 167°; C6-S11-C12-C13 170°", "energy_above_the_lowest_kj_per_mol": 6.79}
{"conformer": "4", "shape": "C1-C2-C3-C4 31°; C5-C6-N7-C8 -58°; C6-N7-C8-C9 -172°; C5-C6-S11-C12 161°; C6-S11-C12-C13 153°", "energy_above_the_lowest_kj_per_mol": 10.54}
{"conformer": "5", "shape": "C1-C2-C3-C4 -117°; C5-C6-N7-C8 53°; C6-N7-C8-C9 -176°; C5-C6-S11-C12 55°; C6-S11-C12-C13 161°", "energy_above_the_lowest_kj_per_mol": 11.35}

C=C[C@@H]1CC[C@H](NS(=O)(=O)c2ccncc2)CC1

{"conformer": "1", "shape": "C1-C2-C3-C4 -118°; C5-C6-N7-S8 169°; C6-N7-S8-O9 -150°; N7-S8-C11-C12 -115°; C2 on C3 equatorial; N7 on C6 axial", "energy_above_the_lowest_kj_per_mol": 0.00}
{"conformer": "2", "shape": "C1-C2-C3-C4 -117°; C5-C6-N7-S8 148°; C6-N7-S8-O9 -179°; N7-S8-C11-C12 96°; C2 on C3 equatorial; N7 on C6 axial", "energy_above_the_lowest_kj_per_mol": 0.26}
{"conformer": "3", "shape": "C1-C2-C3-C4 2°; C5-C6-N7-S8 69°; C6-N7-S8-O9 151°; N7-S8-C11-C12 -65°; C2 on C3 equatorial; N7 on C6 axial", "energy_above_the_lowest_kj_per_mol": 0.46}
{"conformer": "4", "shape": "C1-C2-C3-C4 -120°; C5-C6-N7-S8 87°; C6-N7-S8-O9 -26°; N7-S8-C11-C12 74°; C2 on C3 equatorial; N7 on C6 axial", "energy_above_the_lowest_kj_per_mol": 3.05}
{"conformer": "5", "shape": "C1-C2-C3-C4 124°; C5-C6-N7-S8 87°; C6-N7-S8-O9 -26°; N7-S8-C11-C12 74°; C2 on C3 equatorial; N7 on C6 axial", "energy_above_the_lowest_kj_per_mol": 4.08}